**Electron affinities of radicals (computed, gas phase, 298.15 K, from a machine-learned potential, ±2 kJ/mol)**

radical: anion; electron affinity (kJ/mol)
FCCOC1=CC=N[N]1: FCCOc1ccn[n-]1; 258